**Isomers of C10H17F3N2O, calculated (gas phase, 298.15 K, from a machine-learned potential, ±0.7 kcal/mol)**

{"isomer": "CN(C)[C@H]1C[C@H](/C=C/C(F)(F)F)NCCO1", "delta_h_relative_to_the_lowest_isomer_listed_kcal_per_mol": 29.4}
{"isomer": "FC(F)(F)O[C@]12CCCNC[C@@H]1CCNC2", "delta_h_relative_to_the_lowest_isomer_listed_kcal_per_mol": 0.4}
{"isomer": "FC(F)(F)O[C@H]1CNCC[C@H]2CCNC[C@@H]21", "delta_h_relative_to_the_lowest_isomer_listed_kcal_per_mol": 0.0}